Computed conformers of CSC[P@@](C)c1cccc([N+](=O)[O-])c1 (gas phase, atoms numbered as in the SMILES, hydrogens last, machine-learned potential, ±0.4 kJ/mol):

conformer: shape | relative energy (kJ/mol)
1: C1-S2-C3-P4 73°; S2-C3-P4-C5 76°; C3-P4-C6-C7 75°; C9-C10-N11-O12 -180° | 0.0
2: C1-S2-C3-P4 74°; S2-C3-P4-C5 76°; C3-P4-C6-C7 130°; C9-C10-N11-O12 0° | 0.6
3: C1-S2-C3-P4 -73°; S2-C3-P4-C5 -175°; C3-P4-C6-C7 122°; C9-C10-N11-O12 1° | 2.0
4: C1-S2-C3-P4 173°; S2-C3-P4-C5 -56°; C3-P4-C6-C7 75°; C9-C10-N11-O12 179° | 2.4
5: C1-S2-C3-P4 176°; S2-C3-P4-C5 -55°; C3-P4-C6-C7 -117°; C9-C10-N11-O12 -179° | 2.9